Electron affinities of radicals (calculated, gas phase, 298.15 K, ±3 kJ/mol)

{"radical": "CC(C)c1ccc2ccc(C[O])nc2c1", "anion": "CC(C)c1ccc2ccc(C[O-])nc2c1", "electron_affinity_kj_per_mol": 218.0}